**Computed bond dissociation enthalpies (isolated molecules, 298.15 K, some bonds left out, machine-learned potential, ±0.02 eV)**

CC(=O)OC1CCCC1S

bond	radicals formed	bond dissociation enthalpy (eV)
C-S	CC(=O)OC1[CH]CCC1 + [SH]	3.178
C-O	CC([O])=O + SC1[CH]CCC1	3.807
S-H	CC(=O)OC1CCCC1[S] + [H]	3.818
C-H	CC(=O)OC1CCC[C]1S + [H]	3.882
C-C	[CH3] + O=[C]OC1CCCC1S	4.075
C-H	CC(=O)OC1CC[CH]C1S + [H]	4.159
C-H	CC(=O)O[C]1CCCC1S + [H]	4.197
C-H	CC(=O)OC1C[CH]CC1S + [H]	4.203
C-H	CC(=O)OC1[CH]CCC1S + [H]	4.238
C-H	[CH2]C(=O)OC1CCCC1S + [H]	4.269
C-O	C[C]=O + [O]C1CCCC1S	4.321

COC(=O)CNCC#N

bond	radicals formed	bond dissociation enthalpy (eV)
C-N	COC(=O)C[NH] + [CH2]C#N	3.231
C-N	[CH2]C(=O)OC + N#CC[NH]	3.520
C-H	COC(=O)[CH]NCC#N + [H]	3.623
C-H	COC(=O)CN[CH]C#N + [H]	3.669
C-C	CO[C]=O + [CH2]NCC#N	3.780
N-H	COC(=O)C[N]CC#N + [H]	4.255
C-H	[CH2]OC(=O)CNCC#N + [H]	4.332
C-O	C[O] + N#CCNC[C]=O	4.371
C-C	[CH2]NCC(=O)OC + [C]#N	4.837

O=c1cc(-c2ccncc2)cc[nH]1

bond	radicals formed	bond dissociation enthalpy (eV)
N-H	O=C1C=C(c2ccncc2)C=C[N]1 + [H]	4.199
C-H	O=c1cc(-c2c[c]ncc2)cc[nH]1 + [H]	4.663
C-H	O=c1cc(-c2ccncc2)c[c][nH]1 + [H]	4.914
C-H	O=c1cc(-c2[c]cncc2)cc[nH]1 + [H]	4.922
C-C	O=c1c[c]cc[nH]1 + [c]1ccncc1	5.014
C-H	O=c1[c]c(-c2ccncc2)cc[nH]1 + [H]	5.030
C-H	O=c1cc(-c2ccncc2)[c]c[nH]1 + [H]	5.057

O=C1CC(Br)CCN1S

bond	radicals formed	bond dissociation enthalpy (eV)
N-S	O=C1CC(Br)CC[N]1 + [SH]	2.998
C-Br	O=C1C[CH]CCN1S + [Br]	3.055
S-H	O=C1CC(Br)CCN1[S] + [H]	3.300
C-H	O=C1[CH]C(Br)CCN1S + [H]	3.989
C-H	O=C1CC(Br)C[CH]N1S + [H]	3.997
C-H	O=C1CC(Br)[CH]CN1S + [H]	4.227
C-H	O=C1C[C](Br)CCN1S + [H]	4.236

OCCC1CNCN1

bond	radicals formed	bond dissociation enthalpy (eV)
C-C	[CH2]CO + [CH]1CNCN1	3.763
C-C	[CH2]O + [CH2]C1CNCN1	3.919
N-H	OCCC1C[N]CN1 + [H]	3.996
N-H	OCCC1CNC[N]1 + [H]	4.012
C-H	O[CH]CC1CNCN1 + [H]	4.026
C-H	OCCC1[CH]NCN1 + [H]	4.035
C-H	OCCC1CN[CH]N1 + [H]	4.074
C-H	OCC[C]1CNCN1 + [H]	4.092
C-O	[OH] + [CH2]CC1CNCN1	4.212
C-H	OC[CH]C1CNCN1 + [H]	4.371
O-H	[O]CCC1CNCN1 + [H]	4.659

COc1cccc(O)c1

bond	radicals formed	bond dissociation enthalpy (eV)
C-O	[CH3] + [O]c1cccc(O)c1	2.802
O-H	COc1cccc([O])c1 + [H]	3.745
C-H	[CH2]Oc1cccc(O)c1 + [H]	4.239
C-O	C[O] + Oc1c[c]ccc1	4.424
C-O	COc1c[c]ccc1 + [OH]	4.835
C-H	COc1c[c]cc(O)c1 + [H]	4.885
C-H	COc1[c]ccc(O)c1 + [H]	4.932
C-H	COc1[c]c(O)ccc1 + [H]	4.945
C-H	COc1cc[c]c(O)c1 + [H]	4.959

O=CC1(SC2CCCCC2[N+](=O)[O-])CC1

bond	radicals formed	bond dissociation enthalpy (eV)
C-S	O=CC1([S])CC1 + O=[N+]([O-])C1[CH]CCCC1	3.053
C-S	O=C[C]1CC1 + O=[N+]([O-])C1CCCCC1[S]	3.505
C-C	[CH]=O + O=[N+]([O-])C1CCCCC1S[C]1CC1	3.762
C-H	O=[C]C1(SC2CCCCC2[N+](=O)[O-])CC1 + [H]	3.953
C-H	O=CC1(S[C]2CCCCC2[N+](=O)[O-])CC1 + [H]	3.991
C-H	O=CC1(SC2CCCC[C]2[N+](=O)[O-])CC1 + [H]	4.075
C-H	O=CC1(SC2[CH]CCCC2[N+](=O)[O-])CC1 + [H]	4.295
C-H	O=CC1(SC2CC[CH]CC2[N+](=O)[O-])CC1 + [H]	4.314
C-H	O=CC1(SC2C[CH]CCC2[N+](=O)[O-])CC1 + [H]	4.322
C-H	O=CC1(SC2CCC[CH]C2[N+](=O)[O-])CC1 + [H]	4.377
C-H	O=CC1(SC2CCCCC2[N+](=O)[O-])[CH]C1 + [H]	4.763

FC(F)(F)c1coc(S)n1

bond	radicals formed	bond dissociation enthalpy (eV)
S-H	FC(F)(F)c1coc([S])n1 + [H]	3.562
C-S	FC(F)(F)c1co[c]n1 + [SH]	4.114
C-C	F[C](F)F + Sc1n[c]co1	4.989
C-H	FC(F)(F)c1[c]oc(S)n1 + [H]	5.348
C-F	[F] + F[C](F)c1coc(S)n1	5.488